# Reaction enthalpies from bond strengths (calculated, isolated molecules, 298.15 K, bond dissociation enthalpies in kcal/mol, from a machine-learned potential, ±0.6 kcal/mol)

N#CCc1ccc(CF)s1 + C -> Cc1ccc(CF)s1 + CC#N
Broken: C-C in N#CCc1ccc(CF)s1 98.3, C-H in C 104.7
Formed: C-C in Cc1ccc(CF)s1 106.9, C-H in CC#N 96.3
ΔH = 203.0 - 203.2 = -0.2 kcal/mol

CSC=CCCN + C -> CN + CCC=CSC
Broken: N-C in CSC=CCCN 86.9, C-H in C 104.7
Formed: N-C in CN 84.2, C-H in CCC=CSC 101.6
ΔH = 191.6 - 185.8 = 5.8 kcal/mol

COC(=O)C(N)C(=O)OCSC + CCl -> CSC + COC(=O)C(N)C(=O)OCCl
Broken: S-C in COC(=O)C(N)C(=O)OCSC 72.7, C-Cl in CCl 83.6
Formed: S-C in CSC 72.8, C-Cl in COC(=O)C(N)C(=O)OCCl 82.6
ΔH = 156.3 - 155.4 = 0.9 kcal/mol

COC(=O)C1CCN(C=O)C1 + CCl -> COC(=O)C1CCN(C)C1 + O=CCl
Broken: N-C in COC(=O)C1CCN(C=O)C1 91.5, C-Cl in CCl 83.6
Formed: N-C in COC(=O)C1CCN(C)C1 77.6, C-Cl in O=CCl 82.9
ΔH = 175.1 - 160.5 = 14.6 kcal/mol

Nc1cnccc1Cc1ccccc1 + [H][H] -> c1ccc(Cc2ccncc2)cc1 + N
Broken: C-N in Nc1cnccc1Cc1ccccc1 105.9, H-H in [H][H] 104.1
Formed: C-H in c1ccc(Cc2ccncc2)cc1 113.0, N-H in N 107.2
ΔH = 210.0 - 220.2 = -10.2 kcal/mol

O=CCC(=O)C(=O)C[N+](=O)[O-] + ClCl -> O=CCC(=O)Cl + O=C(Cl)C[N+](=O)[O-]
Broken: C-C in O=CCC(=O)C(=O)C[N+](=O)[O-] 75.0, Cl-Cl in ClCl 57.8
Formed: C-Cl in O=CCC(=O)Cl 83.2, C-Cl in O=C(Cl)C[N+](=O)[O-] 82.3
ΔH = 132.8 - 165.5 = -32.7 kcal/mol